# Geometry and vibrations, computed (isolated molecules, Å, at the energy minimum)

## COc1ccnc(/C=N/O)c1C(N)=O, C8H9N3O3

23
COc1ccnc(/C=N/O)c1C(N)=O
C 0.785 -1.187 -0.294
C -0.562 3.353 -0.719
H -0.270 -4.173 2.530
C 0.828 1.147 -1.710
N -1.981 -0.356 1.469
H -2.440 -0.504 2.351
H 0.887 2.041 -2.310
O -0.612 2.118 -0.022
O 0.325 -4.089 1.781
C 0.066 -0.099 0.203
N 1.504 -1.141 -1.429
O -0.073 0.216 2.554
C 1.513 0.003 -2.102
N 0.076 -2.793 1.335
H 1.572 -3.206 -0.028
H 0.461 3.727 -0.773
C 0.092 1.092 -0.532
H -0.972 3.251 -1.724
C 0.848 -2.499 0.364
H -2.330 -0.866 0.679
H 2.102 0.017 -3.010
H -1.172 4.040 -0.144
C -0.647 -0.092 1.533

Vibrational wavenumbers, cm⁻¹: 32, 71, 89, 108, 121, 149, 153, 208, 251, 259, 292, 331, 365, 402, 418, 440, 448, 487, 545, 574, 601, 641, 659, 733, 759, 803, 829, 835, 966, 984, 998, 1006, 1088, 1118, 1147, 1161, 1182, 1211, 1248, 1287, 1297, 1330, 1379, 1430, 1474, 1481, 1509, 1510, 1516, 1616, 1624, 1633, 1685, 1772, 3032, 3105, 3154, 3170, 3176, 3231, 3585, 3718, 3838
Zero-point energy: 4.728 eV
Entropy at 298.15 K (vibrations below 60 cm^-1 counted as 60): 481.3 J/(mol K)
Rotational constants (GHz): 1.103, 0.544, 0.390

## COc1ccnc(/C=N\O)c1C(N)=O, C8H9N3O3

23
COc1ccnc(/C=N\O)c1C(N)=O
H 1.763 -3.185 0.460
N 3.302 -2.077 0.666
H 3.098 -0.106 0.666
C -2.908 1.510 -0.471
N 1.126 2.465 -0.676
H -3.178 2.556 -0.565
C 2.551 -1.030 0.567
H -1.373 -3.044 -0.017
C 1.103 -0.948 0.343
C -0.875 -2.084 0.027
O 2.732 -3.312 0.583
O 1.933 1.772 1.318
H 1.531 3.371 -0.515
H -3.182 0.977 -1.382
H -3.422 1.073 0.384
C 1.227 1.579 0.349
H 0.342 2.408 -1.300
O -1.499 1.493 -0.275
C 0.462 0.292 0.180
H -2.657 -0.969 -0.347
C -1.597 -0.918 -0.159
C -0.910 0.291 -0.094
N 0.432 -2.114 0.259

Vibrational wavenumbers, cm⁻¹: 43, 53, 82, 110, 174, 182, 188, 223, 276, 291, 329, 357, 381, 412, 455, 511, 517, 548, 575, 621, 670, 672, 750, 807, 814, 832, 842, 879, 890, 934, 985, 1001, 1100, 1112, 1129, 1167, 1183, 1211, 1285, 1304, 1320, 1354, 1396, 1446, 1475, 1501, 1510, 1517, 1565, 1617, 1625, 1636, 1641, 1760, 3038, 3115, 3171, 3187, 3234, 3239, 3332, 3589, 3724
Zero-point energy: 4.766 eV
Entropy at 298.15 K (vibrations below 60 cm^-1 counted as 60): 468.7 J/(mol K)
Rotational constants (GHz): 1.077, 0.545, 0.377

## COc1ccnc(CO[C@H]2N(C(F)F)CCN2[C@H](O)OCCO)n1, C13H20F2N4O5

44
COc1ccnc(CO[C@H]2N(C(F)F)CCN2[C@H](O)OCCO)n1
C 1.411 -0.366 -2.639
C 0.330 3.260 0.687
H -3.545 -1.949 1.057
F 2.362 -0.752 -3.521
H 0.015 0.059 -0.648
C 1.300 4.263 0.592
H 2.161 -3.167 -1.997
C -1.924 -1.328 2.324
H -0.271 -3.943 -0.935
N 2.955 2.540 0.610
H 2.919 0.068 1.667
H 0.638 -2.701 -2.784
O -1.593 -1.465 -2.076
C 0.415 -3.141 -0.672
H -2.871 3.092 0.909
O -0.947 3.633 0.725
N 0.644 1.974 0.738
N 1.467 -1.225 -1.513
C 1.948 1.683 0.693
C 2.607 3.836 0.561
O 1.275 -0.682 0.795
H -2.464 -1.135 -2.314
H 3.007 0.016 -0.093
C 1.223 -2.633 -1.863
H 1.077 -3.487 0.120
H -1.730 1.998 1.755
F 1.693 0.899 -2.249
H 1.022 5.304 0.549
C -1.915 2.583 0.858
N -0.312 -1.967 -0.192
O -1.097 -0.221 2.585
O -2.294 -0.744 -0.070
H -0.338 -0.254 1.986
C -2.895 -1.075 1.183
H -1.335 -2.226 2.135
H -3.513 -0.211 1.421
H 0.453 -0.352 -3.166
H -2.529 -1.501 3.217
C 2.353 0.230 0.752
H -2.175 -2.734 -0.551
H 3.419 4.547 0.492
H -1.881 1.918 -0.003
C 0.569 -0.850 -0.422
C -1.633 -1.792 -0.705

Vibrational wavenumbers, cm⁻¹: 20, 30, 40, 54, 61, 69, 81, 102, 117, 124, 132, 171, 182, 192, 198, 209, 230, 231, 249, 272, 285, 300, 311, 332, 348, 394, 440, 466, 469, 477, 479, 540, 544, 563, 584, 589, 602, 636, 660, 680, 715, 753, 784, 793, 846, 872, 883, 888, 940, 959, 982, 987, 996, 1005, 1009, 1037, 1060, 1062, 1069, 1076, 1099, 1105, 1117, 1122, 1134, 1141, 1157, 1164, 1179, 1195, 1218, 1220, 1233, 1255, 1257, 1270, 1279, 1287, 1302, 1318, 1334, 1359, 1364, 1376, 1377, 1386, 1394, 1405, 1408, 1413, 1425, 1434, 1441, 1442, 1461, 1466, 1485, 1489, 1496, 1501, 1506, 1511, 1524, 1528, 1619, 1634, 2995, 3001, 3034, 3043, 3060, 3068, 3070, 3070, 3088, 3114, 3116, 3117, 3120, 3131, 3148, 3172, 3182, 3232, 3708, 3820
Zero-point energy: 9.689 eV
Entropy at 298.15 K (vibrations below 60 cm^-1 counted as 60): 663.4 J/(mol K)
Rotational constants (GHz): 0.296, 0.233, 0.165